**Computed conformers of Cc1ccc(/N=C/C=C/[SiH3])cc1 (isolated molecules, atoms numbered as in the SMILES, hydrogens last, machine-learned potential, ±0.4 kJ/mol)**

| conformer | shape | relative energy (kJ/mol) |
| --- | --- | --- |
| 1 | C4-C5-N6-C7 -42°; N6-C7-C8-C9 180° | 0.00 |
| 2 | C4-C5-N6-C7 -142°; N6-C7-C8-C9 4° | 10.48 |
| 3 | C4-C5-N6-C7 141°; N6-C7-C8-C9 -2° | 10.55 |